Distorted molecules: calculated positions (Å), displacements from the relaxed shape (Å), forces (eV/Å, ±0.009) and work on the way back, half of force times distance (eV); atoms in the order of the SMILES, hydrogens last

# CC(=O)[C@@H]1CC[C@H](CCl)CC1

atom x y z dx dy dz Fx Fy Fz work
C1 -2.869 0.936 1.640 0.054 0.126 -0.037 -13.077 -6.599 0.375 0.776
C2 -1.646 1.082 1.618 -0.170 -0.131 0.100 20.851 6.613 1.641 2.123
O3 -0.826 1.699 2.522 0.092 -0.182 0.160 -4.528 -2.850 -2.870 0.179
C4 -0.734 0.788 0.305 0.024 0.049 0.036 -5.154 5.121 -1.032 -0.045
C5 -0.791 -0.549 0.148 -0.040 0.244 -0.044 -0.656 -11.999 0.236 1.456
C6 -0.079 -1.173 -1.083 -0.017 0.101 0.001 2.393 -4.835 2.579 0.263
C7 1.359 -0.845 -1.302 0.026 -0.158 0.022 0.295 5.123 -2.083 0.424
C8 2.541 -1.532 -0.625 0.076 -0.083 0.028 -1.436 11.685 2.764 0.501
Cl9 2.479 -1.425 1.155 0.028 0.062 0.014 0.174 -0.195 0.283 0.002
C10 1.267 0.788 -1.056 -0.084 -0.040 0.036 5.959 -2.208 -5.579 0.307
C11 0.648 1.282 0.012 -0.013 0.000 -0.179 -3.198 3.742 11.695 1.026
H12 -3.456 1.047 0.732 0.012 0.123 -0.007 0.427 -0.634 -0.402 0.035
H13 -2.973 -0.319 2.116 0.006 -0.078 0.155 0.058 2.929 -1.819 0.255
H14 -3.466 1.333 2.358 -0.084 -0.077 -0.099 -1.004 1.848 2.510 0.153
H15 -1.464 1.256 -0.500 -0.124 0.145 0.086 1.173 -0.582 0.817 0.080
H16 -0.284 -1.181 1.060 -0.045 0.005 -0.011 -1.118 1.844 -1.573 -0.038
H17 -1.864 -1.163 0.044 -0.094 0.018 -0.162 2.194 2.171 0.593 0.132
H18 0.087 -2.352 -1.040 0.097 0.014 0.050 -1.427 1.674 0.814 0.037
H19 -0.718 -1.136 -1.858 -0.027 -0.148 0.074 -1.590 0.936 -3.273 0.169
H20 1.726 -0.836 -2.400 0.166 0.009 -0.015 -1.093 -0.471 1.321 0.103
H21 2.533 -2.405 -0.835 0.084 0.086 0.127 0.475 -10.904 -2.697 0.620
H22 3.388 -0.929 -0.940 -0.035 0.085 -0.014 0.332 -0.591 0.040 0.031
H23 2.319 1.167 -0.973 -0.061 -0.023 0.140 -0.487 -0.311 -0.461 0.014
H24 0.845 1.384 -1.851 0.005 0.087 0.087 -0.030 -0.794 -1.536 0.101
H25 0.517 2.427 0.120 -0.124 0.056 -0.113 0.895 -1.582 -0.569 0.068
H26 1.156 0.963 1.032 -0.057 0.014 -0.036 -0.430 0.865 -1.771 -0.050

Sum of the work: 8.720 eV. Energy above the relaxed shape: 8.459 eV

# O=C(CCCl)OC(=O)CC1CC1

atom x y z dx dy dz Fx Fy Fz work
O1 -1.997 1.845 0.102 -0.127 0.087 0.082 2.931 -0.650 -1.059 0.258
C2 -0.823 1.874 -0.349 -0.057 -0.099 0.040 -12.312 4.966 -6.631 0.028
C3 -0.464 2.722 -1.889 -0.026 -0.008 -0.238 -6.895 -0.173 5.456 0.559
C4 0.581 2.027 -2.458 -0.063 -0.036 0.014 5.263 -0.675 -3.214 0.176
Cl5 0.060 0.409 -2.795 -0.101 0.012 0.111 -0.130 -1.541 -0.841 0.049
O6 0.193 1.671 0.172 -0.179 0.064 -0.087 10.897 -3.879 5.801 1.352
C7 0.468 0.557 1.115 0.136 -0.087 -0.169 0.190 1.397 4.550 0.432
O8 1.121 0.851 2.137 0.055 0.052 -0.069 -1.996 -1.526 -4.642 -0.066
C9 -0.562 -0.600 0.917 -0.002 -0.053 -0.134 8.844 -2.490 4.136 0.220
C10 -0.109 -1.925 1.591 -0.116 -0.144 -0.104 3.969 13.810 5.376 1.504
C11 -0.496 -3.065 1.190 -0.120 0.053 0.056 -0.268 -10.231 -2.926 0.337
C12 1.013 -2.532 0.923 -0.007 0.056 -0.015 -1.159 -1.347 -1.027 0.026
H13 -1.590 3.013 -2.162 -0.231 0.179 0.054 2.731 -1.385 -0.784 0.461
H14 -0.157 3.568 -1.419 -0.064 -0.157 -0.057 1.281 2.915 1.052 0.300
H15 1.585 1.885 -1.862 0.011 -0.098 0.059 -2.299 0.704 -0.495 0.062
H16 0.962 2.567 -3.392 0.154 -0.027 0.011 -0.593 -1.100 0.762 0.027
H17 -0.711 -0.740 0.001 -0.021 -0.045 0.024 -1.126 -1.122 -7.766 0.056
H18 -1.289 -0.131 1.266 0.255 0.168 -0.185 -7.041 3.372 3.495 0.938
H19 0.277 -1.577 2.591 0.133 0.140 -0.173 -1.419 -1.203 -0.294 0.153
H20 -0.997 -3.199 0.295 0.034 -0.068 0.019 -1.274 0.146 -1.513 0.041
H21 -0.516 -3.994 1.757 -0.001 -0.058 -0.067 -0.089 0.543 0.311 0.026
H22 1.768 -3.014 1.421 -0.054 0.033 -0.072 1.152 -1.032 1.899 0.116
H23 1.429 -2.237 0.007 0.141 0.009 0.059 -0.659 0.499 -1.646 0.093

Sum of the work: 7.147 eV. Energy above the relaxed shape: 6.852 eV

# C#CC[C@H]1C(=O)N[C@@H]1[SiH3]

atom x y z dx dy dz Fx Fy Fz work
C1 2.361 1.995 -0.972 0.000 0.000 0.000 0.027 0.024 -0.020 0.000
C2 1.763 1.576 -0.014 0.000 0.000 0.000 -0.029 -0.016 0.065 0.000
C3 1.003 1.029 1.109 0.000 0.000 0.000 0.000 0.017 -0.095 0.000
C4 0.296 -0.261 0.721 0.000 0.000 0.000 0.035 -0.144 -0.040 0.000
C5 -0.752 -0.754 1.733 0.000 0.000 0.000 0.035 0.017 0.200 0.000
O6 -0.731 -1.114 2.880 0.000 0.000 0.000 0.006 -0.012 -0.067 0.000
N7 -1.755 -0.612 0.814 0.000 0.000 0.000 -0.256 0.088 0.724 0.000
C8 -0.891 -0.124 -0.280 0.000 0.000 0.000 -0.458 0.498 1.136 0.000
Si9 -1.027 -1.336 -1.605 -0.190 -0.110 0.198 3.671 2.302 -3.838 0.855
H10 2.899 2.373 -1.805 0.000 0.000 0.000 -0.003 -0.006 -0.008 0.000
H11 1.667 0.836 1.952 0.000 0.000 0.000 -0.017 -0.018 0.000 0.000
H12 0.266 1.762 1.442 0.000 0.000 0.000 -0.013 0.014 0.011 0.000
H13 1.017 -1.035 0.457 0.000 0.000 0.000 0.015 0.006 -0.011 0.000
H14 -2.740 -0.812 0.869 0.000 0.000 0.000 -0.045 0.069 0.052 0.000
H15 -1.088 0.921 -0.530 0.000 0.000 0.000 0.028 -0.120 -0.199 0.000
H16 -2.182 -1.308 -2.406 0.000 0.000 0.000 -1.539 -0.230 -0.264 0.000
H17 0.113 -0.676 -2.787 0.000 0.000 0.000 -1.636 -0.993 1.636 0.000
H18 -0.409 -2.572 -1.376 0.000 0.000 0.000 0.179 -1.492 0.719 0.000

Sum of the work: 0.855 eV. Energy above the relaxed shape: 1.019 eV

# CCCCCCON=O

atom x y z dx dy dz Fx Fy Fz work
C1 0.842 3.270 1.179 0.000 0.000 0.000 0.026 0.001 -0.005 0.000
C2 0.828 1.750 1.258 0.000 0.000 0.000 -0.010 0.146 0.017 0.000
C3 0.301 1.107 -0.015 0.000 0.000 0.000 -0.615 -0.772 0.890 0.000
C4 0.225 -0.454 0.142 -0.071 -0.040 0.103 5.483 2.777 -7.360 0.629
C5 -0.257 -1.042 -1.231 0.000 0.000 0.000 -0.439 -0.174 1.214 0.000
C6 -0.280 -2.554 -1.190 0.000 0.000 0.000 -0.094 -0.036 -0.181 0.000
O7 -1.111 -3.034 -0.118 0.000 0.000 0.000 0.012 0.019 0.005 0.000
N8 -2.410 -3.276 -0.609 0.000 0.000 0.000 0.014 -0.002 -0.018 0.000
O9 -3.127 -3.625 0.251 0.000 0.000 0.000 -0.022 -0.003 0.016 0.000
H10 1.220 3.716 2.097 0.000 0.000 0.000 0.010 0.018 0.014 0.000
H11 1.473 3.609 0.357 0.000 0.000 0.000 -0.009 -0.002 0.017 0.000
H12 -0.162 3.658 1.007 0.000 0.000 0.000 -0.005 0.001 0.003 0.000
H13 1.838 1.381 1.457 0.000 0.000 0.000 -0.014 0.005 -0.010 0.000
H14 0.212 1.430 2.103 0.000 0.000 0.000 0.020 0.021 -0.023 0.000
H15 0.905 1.439 -0.865 0.000 0.000 0.000 0.025 -0.420 -0.003 0.000
H16 -0.717 1.464 -0.204 0.000 0.000 0.000 0.023 0.114 -0.003 0.000
H17 1.316 -0.775 0.206 0.000 0.000 0.000 -1.270 0.063 0.476 0.000
H18 -0.295 -0.748 0.895 0.000 0.000 0.000 -3.314 -1.818 4.704 0.000
H19 -1.272 -0.680 -1.416 0.000 0.000 0.000 -0.023 -0.060 -0.099 0.000
H20 0.347 -0.738 -2.090 0.000 0.000 0.000 0.172 0.176 0.341 0.000
H21 -0.652 -2.974 -2.124 0.000 0.000 0.000 0.003 -0.049 -0.007 0.000
H22 0.708 -2.962 -0.987 0.000 0.000 0.000 0.027 -0.005 0.016 0.000

Sum of the work: 0.629 eV. Energy above the relaxed shape: 0.572 eV